Conformers, calculated (gas phase, atoms numbered as in the SMILES, hydrogens last, ±0.1 kcal/mol)

**NC(=O)[C@H](O)CC(=O)CCC(=O)O**

| conformer | shape | ΔE (kcal/mol) |
| --- | --- | --- |
| 1 | H14-N1-C2-O3 -171°; N1-C2-C4-O5 -28°; C2-C4-O5-H17 -75°; C2-C4-C6-C7 59°; C4-C6-C7-O8 33°; hydrogen bond O5-H···O8 1.99 Å | 0.00 |
| 2 | H14-N1-C2-O3 3°; N1-C2-C4-O5 -173°; C2-C4-O5-H17 -4°; C2-C4-C6-C7 -84°; C4-C6-C7-O8 12°; hydrogen bond N1-H···O8 1.99 Å; hydrogen bond O5-H···O3 1.92 Å | 0.50 |
| 3 | H14-N1-C2-O3 -170°; N1-C2-C4-O5 -31°; C2-C4-O5-H17 -73°; C2-C4-C6-C7 57°; C4-C6-C7-O8 30°; hydrogen bond O5-H···O8 2.01 Å | 1.27 |
| 4 | H14-N1-C2-O3 -171°; N1-C2-C4-O5 -29°; C2-C4-O5-H17 -75°; C2-C4-C6-C7 58°; C4-C6-C7-O8 35°; hydrogen bond O5-H···O8 2.00 Å | 1.44 |
| 5 | H14-N1-C2-O3 -171°; N1-C2-C4-O5 -27°; C2-C4-O5-H17 -76°; C2-C4-C6-C7 59°; C4-C6-C7-O8 35°; hydrogen bond O5-H···O8 1.99 Å | 1.76 |

**CNCCO[C@H]1CCCC[C@H]1NC(=O)[C@H]1CCN[C@H]2CC[C@H]21**

| conformer | shape | ΔE (kcal/mol) |
| --- | --- | --- |
| 1 | C1-N2-C3-C4 -64°; N2-C3-C4-O5 -175°; C3-C4-O5-C6 -178°; C4-O5-C6-C7 80°; C10-C11-N12-C13 -83° | 0.00 |
| 2 | C1-N2-C3-C4 -179°; N2-C3-C4-O5 75°; C3-C4-O5-C6 -89°; C4-O5-C6-C7 163°; C10-C11-N12-C13 -140°; O5 on C6 equatorial; N12 on C11 axial; C13 on C15 equatorial; C20 on C19 axial; C21 on C22 axial | 1.17 |
| 3 | C1-N2-C3-C4 -62°; N2-C3-C4-O5 -46°; C3-C4-O5-C6 -54°; C4-O5-C6-C7 178°; C10-C11-N12-C13 -115°; O5 on C6 equatorial; N12 on C11 axial; C13 on C15 equatorial; C20 on C19 axial; C21 on C22 axial | 1.31 |
| 4 | C1-N2-C3-C4 177°; N2-C3-C4-O5 -180°; C3-C4-O5-C6 -75°; C4-O5-C6-C7 115°; C10-C11-N12-C13 -97°; hydrogen bond N12-H···N18 1.98 Å | 1.69 |
| 5 | C1-N2-C3-C4 63°; N2-C3-C4-O5 170°; C3-C4-O5-C6 71°; C4-O5-C6-C7 132°; C10-C11-N12-C13 -136°; O5 on C6 equatorial; N12 on C11 axial; C13 on C15 equatorial; C20 on C19 axial; C21 on C22 axial | 3.50 |

**CNCCO[C@H]1CCCC[C@H]1NC(=O)[C@H]1CCN[C@@H]2CC[C@@H]21**

| conformer | shape | ΔE (kcal/mol) |
| --- | --- | --- |
| 1 | C1-N2-C3-C4 -84°; N2-C3-C4-O5 -67°; C3-C4-O5-C6 148°; C4-O5-C6-C7 96°; C10-C11-N12-C13 -88° | 0.00 |
| 2 | C1-N2-C3-C4 -174°; N2-C3-C4-O5 63°; C3-C4-O5-C6 178°; C4-O5-C6-C7 84°; C10-C11-N12-C13 -167° | 0.49 |
| 3 | C1-N2-C3-C4 -175°; N2-C3-C4-O5 -76°; C3-C4-O5-C6 93°; C4-O5-C6-C7 83°; C10-C11-N12-C13 -164° | 2.39 |
| 4 | C1-N2-C3-C4 66°; N2-C3-C4-O5 -178°; C3-C4-O5-C6 177°; C4-O5-C6-C7 86°; C10-C11-N12-C13 -166° | 2.50 |
| 5 | C1-N2-C3-C4 84°; N2-C3-C4-O5 63°; C3-C4-O5-C6 89°; C4-O5-C6-C7 91°; C10-C11-N12-C13 -100° | 3.15 |

**CNCCO[C@H]1CCCC[C@@H]1NC(=O)[C@H]1CCN[C@H]2CC[C@H]21**

| conformer | shape | ΔE (kcal/mol) |
| --- | --- | --- |
| 1 | C1-N2-C3-C4 63°; N2-C3-C4-O5 59°; C3-C4-O5-C6 -155°; C4-O5-C6-C7 168°; C10-C11-N12-C13 157°; O5 on C6 axial; N12 on C11 axial; C13 on C15 equatorial; C20 on C19 axial; C21 on C22 axial | 0.00 |
| 2 | C1-N2-C3-C4 64°; N2-C3-C4-O5 176°; C3-C4-O5-C6 168°; C4-O5-C6-C7 151°; C10-C11-N12-C13 159° | 1.43 |
| 3 | C1-N2-C3-C4 64°; N2-C3-C4-O5 176°; C3-C4-O5-C6 -86°; C4-O5-C6-C7 151°; C10-C11-N12-C13 162°; O5 on C6 axial; N12 on C11 axial; C13 on C15 equatorial; C20 on C19 axial; C21 on C22 axial | 2.18 |
| 4 | C1-N2-C3-C4 -77°; N2-C3-C4-O5 -64°; C3-C4-O5-C6 111°; C4-O5-C6-C7 95°; C10-C11-N12-C13 76°; hydrogen bond N12-H···N2 2.19 Å | 3.15 |
| 5 | C1-N2-C3-C4 -67°; N2-C3-C4-O5 179°; C3-C4-O5-C6 172°; C4-O5-C6-C7 155°; C10-C11-N12-C13 161° | 5.84 |